Distorted molecules: calculated positions (Å), relaxed positions (Å), forces (eV/Å, ±0.009) and work on the way back, half of force times distance (eV); atoms in the order of the SMILES, hydrogens last

**Cc1ccc([C@H](CN)Cc2ccco2)cc1**

| atom | x (Å) | y (Å) | z (Å) | x0 (Å) | y0 (Å) | z0 (Å) | Fx (eV/Å) | Fy (eV/Å) | Fz (eV/Å) | work (eV) |
| --- | --- | --- | --- | --- | --- | --- | --- | --- | --- | --- |
| C1 | -0.834 | 3.663 | -2.107 | -0.802 | 3.694 | -2.115 | -0.210 | 4.849 | 0.177 | 0.071 |
| C2 | -0.380 | 2.471 | -1.473 | -0.337 | 2.413 | -1.481 | 2.926 | -5.830 | 1.004 | 0.228 |
| C3 | -0.479 | 1.017 | -2.313 | -0.470 | 1.193 | -2.144 | 9.681 | 1.327 | 20.573 | 1.899 |
| C4 | -0.049 | -0.100 | -1.579 | -0.013 | 0.013 | -1.570 | 0.858 | 9.666 | 3.149 | 0.576 |
| C5 | 0.608 | 0.084 | -0.306 | 0.594 | 0.013 | -0.313 | -1.008 | -9.657 | -4.450 | 0.365 |
| C6 | 1.138 | -1.329 | 0.375 | 1.078 | -1.270 | 0.319 | 0.047 | 4.687 | -3.575 | 0.237 |
| C7 | 2.181 | -1.909 | -0.507 | 2.109 | -1.977 | -0.554 | 0.305 | -0.825 | -2.665 | 0.080 |
| N8 | 3.566 | -1.108 | -0.681 | 3.277 | -1.124 | -0.744 | -11.571 | 8.269 | 7.709 | 1.363 |
| C9 | -0.003 | -2.136 | 0.662 | -0.096 | -2.214 | 0.627 | -2.217 | -3.865 | -2.517 | 0.298 |
| C10 | -1.013 | -1.652 | 1.507 | -1.065 | -1.619 | 1.580 | -5.652 | 4.663 | 4.548 | 0.390 |
| C11 | -2.358 | -1.110 | 1.546 | -2.340 | -1.171 | 1.466 | 1.166 | -2.617 | -6.502 | 0.350 |
| C12 | -2.716 | -0.620 | 2.757 | -2.704 | -0.646 | 2.749 | 0.963 | -0.448 | 2.238 | 0.003 |
| C13 | -1.688 | -0.803 | 3.628 | -1.619 | -0.814 | 3.541 | 1.254 | -1.408 | -7.118 | 0.361 |
| O14 | -0.657 | -1.323 | 2.743 | -0.608 | -1.404 | 2.848 | 2.288 | -0.292 | 4.818 | 0.321 |
| C15 | 0.690 | 1.210 | 0.234 | 0.724 | 1.230 | 0.349 | 2.879 | 3.535 | 7.791 | 0.532 |
| C16 | 0.310 | 2.416 | -0.167 | 0.264 | 2.411 | -0.225 | -3.770 | 3.508 | -6.184 | 0.257 |
| H17 | -1.193 | 4.407 | -1.238 | -1.157 | 4.397 | -1.364 | 0.301 | -1.473 | -1.982 | 0.138 |
| H18 | -0.032 | 4.377 | -2.655 | 0.011 | 4.175 | -2.660 | -1.482 | -2.010 | 0.979 | 0.169 |
| H19 | -1.654 | 3.448 | -2.805 | -1.610 | 3.511 | -2.822 | 0.193 | 0.438 | 0.202 | 0.016 |
| H20 | -0.899 | 1.202 | -3.011 | -0.939 | 1.166 | -3.119 | -9.142 | 2.573 | -15.956 | 0.998 |
| H21 | -0.181 | -0.810 | -2.146 | -0.137 | -0.917 | -2.111 | -0.733 | -8.568 | -4.453 | 0.364 |
| H22 | 1.591 | -1.014 | 1.212 | 1.568 | -1.016 | 1.261 | 1.559 | 1.045 | 3.416 | 0.065 |
| H23 | 2.499 | -2.828 | -0.121 | 2.433 | -2.886 | -0.045 | 0.353 | -1.574 | 0.777 | 0.064 |
| H24 | 1.558 | -2.228 | -1.490 | 1.632 | -2.288 | -1.493 | 1.907 | 0.953 | 1.420 | 0.040 |
| H25 | 2.948 | -0.202 | -1.192 | 3.009 | -0.278 | -1.232 | 3.122 | -2.600 | 1.612 | 0.162 |
| H26 | 3.933 | -1.510 | -1.336 | 3.967 | -1.589 | -1.318 | 5.430 | -5.673 | -9.616 | 0.230 |
| H27 | -0.656 | -2.388 | -0.213 | -0.628 | -2.457 | -0.293 | 1.013 | 0.256 | -0.293 | 0.017 |
| H28 | 0.258 | -3.137 | 0.983 | 0.296 | -3.149 | 1.036 | 0.450 | -0.320 | 0.409 | 0.021 |
| H29 | -2.955 | -1.187 | 0.598 | -2.940 | -1.202 | 0.574 | 0.214 | 0.341 | 1.345 | -0.017 |
| H30 | -3.638 | -0.367 | 3.115 | -3.640 | -0.204 | 3.039 | -2.316 | 0.916 | 0.243 | 0.068 |
| H31 | -1.483 | -0.662 | 4.594 | -1.412 | -0.585 | 4.570 | 0.997 | 0.455 | 3.184 | 0.015 |
| H32 | 1.105 | 1.162 | 1.286 | 1.186 | 1.252 | 1.328 | -0.118 | 0.233 | -1.059 | -0.017 |
| H33 | 0.393 | 3.411 | 0.259 | 0.373 | 3.344 | 0.315 | 0.312 | -0.553 | 0.779 | 0.037 |

Sum of the work: 9.700 eV. Energy above the relaxed shape: 9.965 eV

**N[C@H](CO)Cc1ccc([N+](=O)[O-])cc1**

| atom | x (Å) | y (Å) | z (Å) | x0 (Å) | y0 (Å) | z0 (Å) | Fx (eV/Å) | Fy (eV/Å) | Fz (eV/Å) | work (eV) |
| --- | --- | --- | --- | --- | --- | --- | --- | --- | --- | --- |
| N1 | 1.792 | 1.381 | -2.712 | 1.792 | 1.381 | -2.712 | -3.072 | 0.843 | -2.911 | 0.000 |
| C2 | 1.217 | 1.105 | -1.392 | 1.217 | 1.105 | -1.392 | -0.239 | 0.151 | -0.119 | 0.000 |
| C3 | 2.303 | 0.420 | -0.575 | 2.303 | 0.420 | -0.575 | 0.043 | -0.017 | -0.088 | 0.000 |
| O4 | 2.716 | -0.787 | -1.182 | 2.716 | -0.787 | -1.182 | 0.011 | -0.001 | -0.033 | 0.000 |
| C5 | -0.016 | 0.219 | -1.585 | -0.016 | 0.219 | -1.585 | 0.013 | -0.018 | 0.061 | 0.000 |
| C6 | -0.660 | -0.167 | -0.285 | -0.660 | -0.167 | -0.285 | -0.021 | 0.041 | -0.009 | 0.000 |
| C7 | -0.317 | -1.364 | 0.346 | -0.317 | -1.364 | 0.346 | -0.009 | -0.015 | 0.025 | 0.000 |
| C8 | -0.879 | -1.711 | 1.567 | -0.879 | -1.711 | 1.567 | -0.011 | 0.008 | 0.000 | 0.000 |
| C9 | -1.787 | -0.840 | 2.149 | -1.787 | -0.840 | 2.149 | 0.013 | -0.033 | 0.009 | 0.000 |
| N10 | -2.385 | -1.196 | 3.441 | -2.385 | -1.196 | 3.441 | 0.003 | -0.013 | 0.020 | 0.000 |
| O11 | -3.165 | -0.400 | 3.944 | -3.165 | -0.400 | 3.944 | 0.007 | -0.017 | -0.008 | 0.000 |
| O12 | -2.065 | -2.267 | 3.938 | -2.065 | -2.267 | 3.938 | -0.011 | 0.031 | -0.014 | 0.000 |
| C13 | -2.151 | 0.357 | 1.553 | -2.151 | 0.357 | 1.553 | 0.002 | 0.003 | -0.005 | 0.000 |
| C14 | -1.581 | 0.684 | 0.331 | -1.581 | 0.684 | 0.331 | 0.038 | -0.014 | -0.032 | 0.000 |
| H15 | 2.466 | 2.132 | -2.657 | 2.466 | 2.132 | -2.657 | -0.126 | 0.200 | -0.124 | 0.000 |
| H16 | 0.934 | 1.725 | -3.499 | 1.077 | 1.668 | -3.368 | 3.357 | -1.156 | 3.172 | 0.481 |
| H17 | 0.914 | 2.014 | -0.858 | 0.914 | 2.014 | -0.858 | -0.002 | -0.009 | 0.016 | 0.000 |
| H18 | 3.148 | 1.108 | -0.462 | 3.148 | 1.108 | -0.462 | 0.023 | 0.013 | 0.004 | 0.000 |
| H19 | 1.940 | 0.174 | 0.421 | 1.940 | 0.174 | 0.421 | -0.018 | 0.011 | 0.002 | 0.000 |
| H20 | 2.830 | -0.578 | -2.116 | 2.830 | -0.578 | -2.116 | -0.003 | -0.020 | 0.038 | 0.000 |
| H21 | 0.286 | -0.672 | -2.132 | 0.286 | -0.672 | -2.132 | 0.003 | -0.006 | -0.010 | 0.000 |
| H22 | -0.736 | 0.761 | -2.203 | -0.736 | 0.761 | -2.203 | 0.008 | 0.016 | -0.002 | 0.000 |
| H23 | 0.405 | -2.019 | -0.121 | 0.405 | -2.019 | -0.121 | 0.006 | -0.002 | -0.004 | 0.000 |
| H24 | -0.627 | -2.632 | 2.068 | -0.627 | -2.632 | 2.068 | 0.002 | 0.003 | -0.001 | 0.000 |
| H25 | -2.864 | 1.002 | 2.040 | -2.864 | 1.002 | 2.040 | -0.016 | 0.011 | 0.009 | 0.000 |
| H26 | -1.858 | 1.611 | -0.154 | -1.858 | 1.611 | -0.154 | 0.000 | -0.008 | 0.004 | 0.000 |

Sum of the work: 0.481 eV. Energy above the relaxed shape: 0.594 eV

**C=CC/C(=C/CCO)C1CC1**

| atom | x (Å) | y (Å) | z (Å) | x0 (Å) | y0 (Å) | z0 (Å) | Fx (eV/Å) | Fy (eV/Å) | Fz (eV/Å) | work (eV) |
| --- | --- | --- | --- | --- | --- | --- | --- | --- | --- | --- |
| C1 | -2.850 | 2.063 | -0.472 | -2.850 | 2.063 | -0.472 | 1.148 | -1.168 | -1.583 | 0.000 |
| C2 | -1.758 | 1.538 | -1.124 | -1.751 | 1.587 | -1.053 | -0.369 | 3.743 | 5.421 | 0.283 |
| C3 | -0.357 | 1.803 | -0.537 | -0.357 | 1.803 | -0.537 | -0.443 | -0.554 | -0.815 | 0.000 |
| C4 | 0.263 | 0.506 | -0.071 | 0.263 | 0.506 | -0.071 | 0.092 | 0.062 | 0.001 | 0.000 |
| C5 | 1.329 | -0.006 | -0.705 | 1.329 | -0.006 | -0.705 | -0.012 | -0.027 | 0.021 | 0.000 |
| C6 | 1.969 | -1.336 | -0.458 | 1.969 | -1.336 | -0.458 | -0.003 | -0.010 | -0.017 | 0.000 |
| C7 | 1.625 | -2.302 | -1.588 | 1.625 | -2.302 | -1.588 | 0.018 | -0.030 | 0.015 | 0.000 |
| O8 | 0.233 | -2.559 | -1.657 | 0.233 | -2.559 | -1.657 | 0.015 | -0.033 | -0.008 | 0.000 |
| C9 | -0.413 | -0.160 | 1.082 | -0.413 | -0.160 | 1.082 | -0.032 | -0.027 | 0.008 | 0.000 |
| C10 | -0.606 | 0.596 | 2.370 | -0.606 | 0.596 | 2.370 | 0.011 | 0.015 | -0.027 | 0.000 |
| C11 | 0.343 | -0.568 | 2.314 | 0.343 | -0.568 | 2.314 | 0.043 | 0.020 | 0.005 | 0.000 |
| H12 | -3.833 | 1.866 | -0.876 | -3.833 | 1.866 | -0.876 | -0.120 | 0.073 | 0.091 | 0.000 |
| H13 | -2.790 | 2.666 | 0.425 | -2.790 | 2.666 | 0.425 | 0.220 | -0.073 | -0.080 | 0.000 |
| H14 | -1.842 | 0.978 | -1.948 | -1.842 | 0.978 | -1.948 | -0.331 | -2.033 | -3.005 | 0.000 |
| H15 | 0.266 | 2.234 | -1.322 | 0.266 | 2.234 | -1.322 | 0.087 | 0.021 | 0.047 | 0.000 |
| H16 | -0.397 | 2.515 | 0.290 | -0.397 | 2.515 | 0.290 | -0.273 | -0.033 | -0.102 | 0.000 |
| H17 | 1.736 | 0.562 | -1.538 | 1.736 | 0.562 | -1.538 | 0.011 | 0.012 | 0.004 | 0.000 |
| H18 | 3.056 | -1.228 | -0.415 | 3.056 | -1.228 | -0.415 | 0.003 | -0.001 | 0.001 | 0.000 |
| H19 | 1.630 | -1.767 | 0.481 | 1.630 | -1.767 | 0.481 | -0.003 | 0.005 | 0.000 | 0.000 |
| H20 | 2.102 | -3.266 | -1.421 | 2.102 | -3.266 | -1.421 | -0.014 | 0.021 | -0.004 | 0.000 |
| H21 | 1.990 | -1.905 | -2.542 | 1.990 | -1.905 | -2.542 | 0.000 | 0.001 | -0.007 | 0.000 |
| H22 | -0.210 | -1.706 | -1.646 | -0.210 | -1.706 | -1.646 | -0.015 | 0.031 | 0.005 | 0.000 |
| H23 | -1.242 | -0.804 | 0.811 | -1.242 | -0.804 | 0.811 | 0.009 | 0.014 | 0.008 | 0.000 |
| H24 | -0.168 | 1.581 | 2.438 | -0.168 | 1.581 | 2.438 | -0.006 | -0.018 | 0.004 | 0.000 |
| H25 | -1.541 | 0.475 | 2.893 | -1.541 | 0.475 | 2.893 | -0.014 | 0.003 | 0.016 | 0.000 |
| H26 | 0.059 | -1.487 | 2.803 | 0.059 | -1.487 | 2.803 | -0.001 | 0.000 | 0.002 | 0.000 |
| H27 | 1.398 | -0.339 | 2.344 | 1.398 | -0.339 | 2.344 | -0.024 | -0.015 | -0.002 | 0.000 |

Sum of the work: 0.283 eV. Energy above the relaxed shape: 0.270 eV

**CCCCC=[N+]=[N-]**

| atom | x (Å) | y (Å) | z (Å) | x0 (Å) | y0 (Å) | z0 (Å) | Fx (eV/Å) | Fy (eV/Å) | Fz (eV/Å) | work (eV) |
| --- | --- | --- | --- | --- | --- | --- | --- | --- | --- | --- |
| C1 | -0.423 | -1.468 | -1.972 | -0.376 | -1.439 | -1.896 | 3.499 | -0.327 | 4.154 | 0.235 |
| C2 | -0.173 | -0.266 | -1.007 | -0.092 | -0.253 | -0.986 | 1.969 | -0.143 | -1.368 | 0.064 |
| C3 | 0.528 | -0.576 | 0.270 | 0.556 | -0.671 | 0.326 | 0.859 | -4.841 | 0.936 | 0.268 |
| C4 | 0.770 | 0.505 | 1.234 | 0.839 | 0.509 | 1.258 | 3.781 | 1.033 | 0.973 | 0.144 |
| C5 | -0.332 | 1.214 | 1.796 | -0.400 | 1.196 | 1.755 | -3.022 | 2.329 | 0.170 | 0.078 |
| N6 | -0.838 | 2.336 | 1.166 | -0.810 | 2.287 | 1.188 | 6.339 | -20.154 | 9.071 | 0.682 |
| N7 | -1.091 | 3.238 | 0.781 | -1.137 | 3.256 | 0.682 | -5.463 | 18.476 | -8.111 | 0.693 |
| H8 | 0.566 | -1.956 | -2.193 | 0.544 | -1.967 | -2.149 | -0.824 | 0.404 | 0.222 | 0.012 |
| H9 | -0.817 | -1.190 | -2.847 | -0.848 | -1.124 | -2.825 | -1.892 | 0.976 | -3.080 | 0.028 |
| H10 | -0.982 | -2.163 | -1.387 | -1.043 | -2.150 | -1.406 | -0.753 | -0.735 | -0.179 | 0.020 |
| H11 | -1.064 | 0.204 | -0.727 | -1.021 | 0.280 | -0.777 | -1.562 | 0.968 | -0.129 | 0.006 |
| H12 | 0.532 | 0.437 | -1.496 | 0.564 | 0.457 | -1.498 | -0.801 | 0.103 | -0.129 | -0.012 |
| H13 | 1.498 | -1.166 | 0.048 | 1.494 | -1.193 | 0.117 | -1.122 | 1.140 | 0.245 | -0.005 |
| H14 | -0.029 | -1.357 | 0.882 | -0.093 | -1.387 | 0.838 | 0.102 | 0.537 | -0.882 | 0.008 |
| H15 | 1.381 | 0.185 | 2.181 | 1.412 | 0.166 | 2.121 | -0.879 | -0.038 | -1.903 | 0.044 |
| H16 | 1.447 | 1.236 | 0.755 | 1.463 | 1.240 | 0.739 | -0.054 | -0.027 | 0.150 | -0.002 |
| H17 | -1.036 | 0.732 | 2.458 | -1.051 | 0.796 | 2.513 | -0.177 | 0.300 | -0.140 | 0.007 |

Sum of the work: 2.273 eV. Energy above the relaxed shape: 2.142 eV